Distorted molecules, computed positions (Å) and forces (eV/Å, ±0.009). Atoms in the order of the SMILES, hydrogens last

CN(/C=C\N)Cc1ccc(C(F)(F)F)cc1:

Energy above the relaxed shape: 0.651 eV

29
positions, forces
C 0.643 3.433 -0.595 0.163 -1.939 1.767
N 0.511 1.935 -0.412 0.334 0.912 -0.314
C 0.870 1.238 -1.604 0.026 0.360 -0.127
C 2.154 0.967 -1.841 1.522 -0.542 0.287
N 3.215 1.328 -0.955 -1.468 0.368 0.254
C -0.825 1.576 0.012 -0.831 0.921 -0.288
C -0.956 0.128 0.344 0.587 -0.564 0.807
C -0.020 -0.492 1.241 1.539 6.378 -1.576
C -0.048 -1.738 1.559 -2.527 -5.131 0.117
C -1.147 -2.537 1.059 0.954 -0.121 0.465
C -1.183 -4.028 1.428 -1.391 2.281 -0.608
F -0.758 -4.231 2.673 0.306 -0.442 -0.244
F -0.484 -4.723 0.550 0.565 -0.736 0.209
F -2.457 -4.459 1.354 0.228 -0.378 0.188
C -2.081 -1.990 0.203 0.408 -0.152 0.346
C -1.973 -0.632 -0.159 0.007 -0.760 0.470
H 0.440 3.879 0.385 0.097 0.085 -0.249
H 1.644 3.658 -0.907 0.423 0.078 -0.150
H -0.062 3.771 -1.295 -0.995 0.643 -1.114
H 0.103 1.045 -2.357 0.147 -0.095 0.186
H 2.496 0.434 -2.739 -0.378 0.438 0.366
H 2.873 1.500 0.000 0.143 -0.093 -0.768
H 4.004 0.717 -0.939 0.183 -0.375 -0.212
H -1.081 2.196 0.889 0.120 -0.246 -0.231
H -1.593 1.837 -0.779 0.538 -0.216 0.537
H 0.829 0.187 1.552 -1.051 -0.909 -0.163
H 0.622 -2.245 2.196 0.881 -0.118 0.631
H -2.873 -2.610 -0.182 -0.144 0.024 -0.041
H -2.721 -0.208 -0.783 -0.387 0.329 -0.549

Bond to hydrogen, length, relaxed length, force on H away from its neighbour:
C1–H17 1.096 1.090 -0.206
C1–H18 1.072 1.088 0.455
C1–H19 1.049 1.099 1.619
C3–H20 1.092 1.086 -0.215
C4–H21 1.099 1.080 -0.629
N5–H22 1.029 1.009 -0.776
N5–H23 0.998 1.006 0.371
C6–H24 1.104 1.092 -0.349
C6–H25 1.133 1.101 -0.789
C8–H26 1.131 1.081 -1.380
C9–H27 1.054 1.080 0.998
C15–H28 1.077 1.081 0.107
C16–H29 1.062 1.082 0.726

NCCN(C=O)Cc1ccncc1:

Energy above the relaxed shape: 0.491 eV

26
positions, forces
N 1.710 1.571 -0.619 0.890 -0.982 1.091
C 0.787 1.148 -1.648 0.042 -0.799 -1.495
C -0.602 1.711 -1.378 0.750 -0.977 2.063
N -1.173 1.210 -0.061 1.373 1.148 -2.759
C -1.264 2.068 0.944 -0.408 1.425 1.288
O -1.690 1.799 2.056 0.060 -0.181 0.071
C -1.614 -0.143 0.038 -0.716 -0.023 2.562
C -0.553 -1.112 0.499 0.805 -0.277 -0.557
C -0.173 -2.203 -0.297 -1.151 -0.340 -0.843
C 0.831 -3.057 0.106 -0.077 0.846 1.044
N 1.510 -2.833 1.257 0.928 -2.608 -1.801
C 1.219 -1.813 1.978 -1.600 1.572 -0.038
C 0.194 -0.922 1.653 -0.575 1.311 0.468
H 2.696 1.341 -0.853 -1.070 0.250 -0.041
H 1.529 0.995 0.228 0.110 0.680 -0.692
H 0.712 0.024 -1.811 0.173 1.116 0.267
H 1.127 1.579 -2.629 -0.303 -0.374 0.821
H -0.502 2.782 -1.354 -0.296 0.420 0.269
H -1.270 1.411 -2.130 -0.919 -0.296 -1.120
H -0.961 3.122 0.705 -0.026 -0.808 -0.096
H -2.054 -0.432 -0.873 -0.362 -0.498 -1.236
H -2.431 -0.119 0.811 0.656 -0.154 -0.618
H -0.745 -2.444 -1.218 0.500 0.297 0.624
H 1.068 -3.928 -0.472 0.286 -0.236 -0.061
H 1.754 -1.674 2.869 0.759 0.173 1.080
H -0.030 -0.043 2.287 0.170 -0.691 -0.293

Bond to hydrogen, length, relaxed length, force on H away from its neighbour:
N1–H14 1.039 1.010 -1.061
N1–H15 1.040 1.012 -0.959
C2–H16 1.138 1.096 -1.152
C2–H17 1.124 1.090 -0.951
C3–H18 1.076 1.090 0.397
C3–H19 1.050 1.091 1.472
C5–H20 1.122 1.098 -0.745
C7–H21 1.052 1.091 1.358
C7–H22 1.125 1.090 -0.904
C9–H23 1.111 1.083 -0.839
C10–H24 1.072 1.083 0.288
C12–H25 1.049 1.082 1.328
C13–H26 1.107 1.082 -0.751

C=C[C@@H](CF)O/C=C/O:

Energy above the relaxed shape: 0.517 eV

18
positions, forces
C -2.010 1.085 -1.058 0.013 -0.010 0.004
C -1.071 0.157 -1.227 0.014 -0.010 -0.004
C -0.506 -0.666 -0.108 -0.015 0.017 -0.039
C -0.801 -2.129 -0.327 0.008 -0.032 -0.011
F -0.431 -2.863 0.783 -0.002 0.009 -0.008
O 0.913 -0.548 -0.051 0.010 0.047 0.022
C 1.345 0.668 0.423 -0.007 -0.271 0.015
C 2.234 0.710 1.414 -0.010 1.738 -0.257
O 2.774 1.932 1.850 3.169 -8.491 4.690
H -2.401 1.650 -1.891 -0.003 0.005 -0.002
H -2.414 1.298 -0.076 -0.002 0.004 -0.001
H -0.661 -0.041 -2.212 -0.012 0.006 0.013
H -0.939 -0.354 0.848 -0.003 0.000 0.012
H -1.868 -2.274 -0.491 0.000 0.001 0.002
H -0.237 -2.501 -1.183 -0.009 0.009 0.018
H 0.967 1.555 -0.075 -0.006 -0.020 0.010
H 2.588 -0.189 1.895 0.206 0.309 0.184
H 2.477 2.603 1.429 -3.349 6.690 -4.647

Bond to hydrogen, length, relaxed length, force on H away from its neighbour:
C1–H10 1.080 1.080 0.005
C1–H11 1.083 1.083 0.001
C2–H12 1.085 1.085 -0.017
C3–H13 1.095 1.095 0.012
C4–H14 1.089 1.089 0.000
C4–H15 1.091 1.091 -0.022
C7–H16 1.085 1.085 -0.019
C8–H17 1.079 1.079 -0.108
O9–H18 0.846 0.961 8.795